## Conformers of O=C(Cc1cccs1)O/N=C/CO (computed, isolated molecules, atoms numbered as in the SMILES, hydrogens last, machine-learned potential, ±0.4 kJ/mol)

conformer	shape	relative energy (kJ/mol)
1	O1-C2-C3-C4 -106°; C2-C3-C4-C5 45°; O1-C2-O9-N10 178°; C2-O9-N10-C11 -178°; N10-C11-C12-O13 3°	0.0
2	O1-C2-C3-C4 -99°; C2-C3-C4-C5 89°; O1-C2-O9-N10 3°; C2-O9-N10-C11 179°; N10-C11-C12-O13 0°; hydrogen bond O13-H···N10 2.08 Å	1.1
3	O1-C2-C3-C4 98°; C2-C3-C4-C5 -81°; O1-C2-O9-N10 -4°; C2-O9-N10-C11 179°; N10-C11-C12-O13 -1°; hydrogen bond O13-H···N10 2.08 Å	1.3
4	O1-C2-C3-C4 -12°; C2-C3-C4-C5 -101°; O1-C2-O9-N10 -1°; C2-O9-N10-C11 -180°; N10-C11-C12-O13 0°; hydrogen bond O13-H···N10 2.07 Å	3.2
5	O1-C2-C3-C4 10°; C2-C3-C4-C5 -93°; O1-C2-O9-N10 2°; C2-O9-N10-C11 -179°; N10-C11-C12-O13 1°; hydrogen bond O13-H···N10 2.08 Å	3.3